# Bond strengths, calculated (isolated molecules, 298.15 K, some bonds left out, from a machine-learned potential, ±0.02 eV)

## C=CC(O)c1ccc(OC)cc1

| bond | radicals formed | bond dissociation enthalpy (eV) |
| --- | --- | --- |
| C-C | vinyl radical ([CH]=C) + COc1ccc([CH]O)cc1 | 3.712 |
| C-O | C=C[CH]c1ccc(OC)cc1 + hydroxyl radical ([OH]) | 3.157 |
| C-C | C=C[CH]O + COc1cc[c]cc1 | 3.651 |
| C-O | C=CC(O)c1cc[c]cc1 + methoxy radical (C[O]) | 4.416 |
| C-O | C=CC(O)c1ccc([O])cc1 + methyl radical ([CH3]) | 2.777 |
| C-H | [CH]=CC(O)c1ccc(OC)cc1 + hydrogen atom ([H]) | 4.826 |
| C-H | C=[C]C(O)c1ccc(OC)cc1 + hydrogen atom ([H]) | 4.732 |
| C-H | C=C[C](O)c1ccc(OC)cc1 + hydrogen atom ([H]) | 3.160 |
| O-H | C=CC([O])c1ccc(OC)cc1 + hydrogen atom ([H]) | 4.599 |
| C-H | C=CC(O)c1[c]cc(OC)cc1 + hydrogen atom ([H]) | 4.886 |
| C-H | C=CC(O)c1c[c]c(OC)cc1 + hydrogen atom ([H]) | 4.885 |
| C-H | [CH2]Oc1ccc(C(O)C=C)cc1 + hydrogen atom ([H]) | 4.230 |

## C=CC(O)c1ccco1

| bond | radicals formed | bond dissociation enthalpy (eV) |
| --- | --- | --- |
| C-C | vinyl radical ([CH]=C) + O[CH]c1ccco1 | 3.569 |
| C-O | C=C[CH]c1ccco1 + hydroxyl radical ([OH]) | 3.011 |
| C-C | C=C[CH]O + [c]1ccco1 | 3.968 |
| C-H | [CH]=CC(O)c1ccco1 + hydrogen atom ([H]) | 4.846 |
| C-H | C=[C]C(O)c1ccco1 + hydrogen atom ([H]) | 4.763 |
| C-H | C=C[C](O)c1ccco1 + hydrogen atom ([H]) | 3.059 |
| O-H | C=CC([O])c1ccco1 + hydrogen atom ([H]) | 4.652 |
| C-H | C=CC(O)c1[c]cco1 + hydrogen atom ([H]) | 5.218 |
| C-H | C=CC(O)c1c[c]co1 + hydrogen atom ([H]) | 5.198 |
| C-H | C=CC(O)c1cc[c]o1 + hydrogen atom ([H]) | 5.192 |

## C=CC(O)c1ccncc1

| bond | radicals formed | bond dissociation enthalpy (eV) |
| --- | --- | --- |
| C-C | vinyl radical ([CH]=C) + O[CH]c1ccncc1 | 3.680 |
| C-O | C=C[CH]c1ccncc1 + hydroxyl radical ([OH]) | 3.184 |
| C-C | C=C[CH]O + [c]1ccncc1 | 3.604 |
| C-H | [CH]=CC(O)c1ccncc1 + hydrogen atom ([H]) | 4.828 |
| C-H | C=[C]C(O)c1ccncc1 + hydrogen atom ([H]) | 4.753 |
| C-H | C=C[C](O)c1ccncc1 + hydrogen atom ([H]) | 3.345 |
| O-H | C=CC([O])c1ccncc1 + hydrogen atom ([H]) | 4.651 |
| C-H | C=CC(O)c1[c]cncc1 + hydrogen atom ([H]) | 4.914 |
| C-H | C=CC(O)c1c[c]ncc1 + hydrogen atom ([H]) | 4.650 |

## C=CCC(O)C=CF

| bond | radicals formed | bond dissociation enthalpy (eV) |
| --- | --- | --- |
| C-C | vinyl radical ([CH]=C) + [CH2]C(O)C=CF | 4.430 |
| C-C | allyl radical ([CH2]C=C) + O[CH]C=CF | 2.455 |
| C-O | C=CC[CH]C=CF + hydroxyl radical ([OH]) | 3.588 |
| C-C | C=CC[CH]O + [CH]=CF | 4.339 |
| C-F | [CH]=CC(O)CC=C + fluorine atom ([F]) | 5.381 |
| C-H | [CH]=CCC(O)C=CF + hydrogen atom ([H]) | 4.827 |
| C-H | C=[C]CC(O)C=CF + hydrogen atom ([H]) | 4.683 |
| C-H | C=C[CH]C(O)C=CF + hydrogen atom ([H]) | 3.819 |
| C-H | C=CC[C](O)C=CF + hydrogen atom ([H]) | 3.484 |
| O-H | C=CCC([O])C=CF + hydrogen atom ([H]) | 4.660 |
| C-H | C=CCC(O)[C]=CF + hydrogen atom ([H]) | 4.877 |
| C-H | C=CCC(O)C=[C]F + hydrogen atom ([H]) | 4.907 |

## C=CCC=CC(O)C1CCC1

| bond | radicals formed | bond dissociation enthalpy (eV) |
| --- | --- | --- |
| C-C | vinyl radical ([CH]=C) + [CH2]C=CC(O)C1CCC1 | 3.713 |
| C-C | allyl radical ([CH2]C=C) + [CH]=CC(O)C1CCC1 | 3.761 |
| C-C | [CH]=CCC=C + O[CH]C1CCC1 | 4.217 |
| C-O | C=CCC=C[CH]C1CCC1 + hydroxyl radical ([OH]) | 3.527 |
| C-C | C=CCC=C[CH]O + [CH]1CCC1 | 3.173 |
| C-H | [CH]=CCC=CC(O)C1CCC1 + hydrogen atom ([H]) | 4.821 |
| C-H | C=[C]CC=CC(O)C1CCC1 + hydrogen atom ([H]) | 4.682 |
| C-H | C=C[CH]C=CC(O)C1CCC1 + hydrogen atom ([H]) | 3.351 |
| C-H | C=CC[C]=CC(O)C1CCC1 + hydrogen atom ([H]) | 4.705 |
| C-H | C=CCC=[C]C(O)C1CCC1 + hydrogen atom ([H]) | 4.769 |
| C-H | C=CCC=C[C](O)C1CCC1 + hydrogen atom ([H]) | 3.420 |
| O-H | C=CCC=CC([O])C1CCC1 + hydrogen atom ([H]) | 4.586 |
| C-H | C=CCC=CC(O)[C]1CCC1 + hydrogen atom ([H]) | 4.336 |
| C-H | C=CCC=CC(O)C1[CH]CC1 + hydrogen atom ([H]) | 4.365 |
| C-H | C=CCC=CC(O)C1C[CH]C1 + hydrogen atom ([H]) | 4.367 |

## C=CCC=CC(O)Oc1ccccc1

| bond | radicals formed | bond dissociation enthalpy (eV) |
| --- | --- | --- |
| C-C | vinyl radical ([CH]=C) + [CH2]C=CC(O)Oc1ccccc1 | 3.722 |
| C-C | allyl radical ([CH2]C=C) + [CH]=CC(O)Oc1ccccc1 | 3.778 |
| C-C | [CH]=CCC=C + O[CH]Oc1ccccc1 | 4.323 |
| C-O | C=CCC=C[CH]Oc1ccccc1 + hydroxyl radical ([OH]) | 3.666 |
| C-O | C=CCC=C[CH]O + phenoxy radical ([O]c1ccccc1) | 2.396 |
| C-O | C=CCC=CC([O])O + phenyl radical ([c]1ccccc1) | 4.403 |
| C-H | [CH]=CCC=CC(O)Oc1ccccc1 + hydrogen atom ([H]) | 4.819 |
| C-H | C=[C]CC=CC(O)Oc1ccccc1 + hydrogen atom ([H]) | 4.683 |
| C-H | C=C[CH]C=CC(O)Oc1ccccc1 + hydrogen atom ([H]) | 3.349 |
| C-H | C=CC[C]=CC(O)Oc1ccccc1 + hydrogen atom ([H]) | 4.727 |
| C-H | C=CCC=[C]C(O)Oc1ccccc1 + hydrogen atom ([H]) | 4.832 |
| C-H | C=CCC=C[C](O)Oc1ccccc1 + hydrogen atom ([H]) | 3.657 |
| O-H | C=CCC=CC([O])Oc1ccccc1 + hydrogen atom ([H]) | 4.642 |
| C-H | C=CCC=CC(O)Oc1[c]cccc1 + hydrogen atom ([H]) | 4.910 |
| C-H | C=CCC=CC(O)Oc1c[c]ccc1 + hydrogen atom ([H]) | 4.875 |
| C-H | C=CCC=CC(O)Oc1cc[c]cc1 + hydrogen atom ([H]) | 4.924 |

## C=CCC=CC(O)S(C)=O

| bond | radicals formed | bond dissociation enthalpy (eV) |
| --- | --- | --- |
| C-C | vinyl radical ([CH]=C) + [CH2]C=CC(O)S(C)=O | 3.702 |
| C-C | allyl radical ([CH2]C=C) + [CH]=CC(O)S(C)=O | 3.805 |
| C-C | [CH]=CCC=C + CS(=O)[CH]O | 4.234 |
| C-O | C=CCC=C[CH]S(C)=O + hydroxyl radical ([OH]) | 3.669 |
| C-S | C=CCC=C[CH]O + C[S]=O | 1.725 |
| C-S | C=CCC=CC(O)[S]=O + methyl radical ([CH3]) | 2.505 |
| C-H | [CH]=CCC=CC(O)S(C)=O + hydrogen atom ([H]) | 4.817 |
| C-H | C=[C]CC=CC(O)S(C)=O + hydrogen atom ([H]) | 4.682 |
| C-H | C=C[CH]C=CC(O)S(C)=O + hydrogen atom ([H]) | 3.337 |
| C-H | C=CC[C]=CC(O)S(C)=O + hydrogen atom ([H]) | 4.761 |
| C-H | C=CCC=[C]C(O)S(C)=O + hydrogen atom ([H]) | 4.809 |
| C-H | C=CCC=C[C](O)S(C)=O + hydrogen atom ([H]) | 3.521 |
| C-H | [CH2]S(=O)C(O)C=CCC=C + hydrogen atom ([H]) | 4.431 |

## CC#CC(O)C=CCC(=O)O

| bond | radicals formed | bond dissociation enthalpy (eV) |
| --- | --- | --- |
| C-C | methyl radical ([CH3]) + [C]#CC(O)C=CCC(=O)O | 5.474 |
| C-C | [C]#CC + O=C(O)CC=C[CH]O | 4.398 |
| C-O | CC#C[CH]C=CCC(=O)O + hydroxyl radical ([OH]) | 3.109 |
| C-C | CC#C[CH]O + [CH]=CCC(=O)O | 3.727 |
| C-C | [CH]=CC(O)C#CC + [CH2]C(=O)O | 4.233 |
| C-C | [CH2]C=CC(O)C#CC + O=[C]O | 3.383 |
| C-O | CC#CC(O)C=CC[C]=O + hydroxyl radical ([OH]) | 4.735 |
| C-H | [CH2]C#CC(O)C=CCC(=O)O + hydrogen atom ([H]) | 3.960 |
| C-H | CC#C[C](O)C=CCC(=O)O + hydrogen atom ([H]) | 3.137 |
| O-H | CC#CC([O])C=CCC(=O)O + hydrogen atom ([H]) | 4.666 |
| C-H | CC#CC(O)[C]=CCC(=O)O + hydrogen atom ([H]) | 4.752 |
| C-H | CC#CC(O)C=[C]CC(=O)O + hydrogen atom ([H]) | 4.668 |
| C-H | CC#CC(O)C=C[CH]C(=O)O + hydrogen atom ([H]) | 3.534 |
| O-H | CC#CC(O)C=CCC([O])=O + hydrogen atom ([H]) | 4.759 |